# Computed dissociation curves of C#CCOC and methane, C, C···C (gas phase, molecules kept rigid in the shapes that they have in contact, zero with the same shapes far apart, machine-learned potential, ±0.4 kJ/mol)

distance (Å),energy (kJ/mol)
3.25,-1.3
3.45,-4.8
3.65,-5.6
3.85,-5.2
4.05,-4.5
4.35,-3.3
4.65,-2.3
5.15,-1.2
5.65,-0.7
6.65,-0.3
7.65,-0.1
9.65,0.0